Bond strengths (computed, gas phase, 298.15 K, ±0.03 eV)

C[Si](C)(C)OC=Cc1ccc([N+](=O)[O-])cc1:

| bond | radicals formed | bond dissociation enthalpy (eV) |
| --- | --- | --- |
| C-N | C[Si](C)(C)OC=Cc1cc[c]cc1 + O=[N+][O-] | 3.260 |
| O-Si | C[Si](C)C + [O]C=Cc1ccc([N+](=O)[O-])cc1 | 4.097 |
| C-Si | [CH3] (methyl radical) + C[Si](C)OC=Cc1ccc([N+](=O)[O-])cc1 | 4.149 |
| C-H | [CH2][Si](C)(C)OC=Cc1ccc([N+](=O)[O-])cc1 + [H] (hydrogen atom) | 4.425 |
| C-H | C[Si](C)(C)OC=[C]c1ccc([N+](=O)[O-])cc1 + [H] (hydrogen atom) | 4.577 |
| C-H | C[Si](C)(C)O[C]=Cc1ccc([N+](=O)[O-])cc1 + [H] (hydrogen atom) | 4.620 |
| C-O | C[Si](C)(C)[O] + [CH]=Cc1ccc([N+](=O)[O-])cc1 | 4.869 |
| C-H | C[Si](C)(C)OC=Cc1[c]cc([N+](=O)[O-])cc1 + [H] (hydrogen atom) | 4.916 |
| C-H | C[Si](C)(C)OC=Cc1c[c]c([N+](=O)[O-])cc1 + [H] (hydrogen atom) | 5.002 |
| C-C | [CH]=CO[Si](C)(C)C + O=[N+]([O-])c1cc[c]cc1 | 5.201 |

C[Si](C)(C)OC=Cc1ccco1:

| bond | radicals formed | bond dissociation enthalpy (eV) |
| --- | --- | --- |
| O-Si | C[Si](C)C + [O]C=Cc1ccco1 | 3.854 |
| C-Si | [CH3] (methyl radical) + C[Si](C)OC=Cc1ccco1 | 4.101 |
| C-H | [CH2][Si](C)(C)OC=Cc1ccco1 + [H] (hydrogen atom) | 4.393 |
| C-H | C[Si](C)(C)OC=[C]c1ccco1 + [H] (hydrogen atom) | 4.528 |
| C-H | C[Si](C)(C)O[C]=Cc1ccco1 + [H] (hydrogen atom) | 4.658 |
| C-O | C[Si](C)(C)[O] + [CH]=Cc1ccco1 | 4.894 |
| C-H | C[Si](C)(C)OC=Cc1c[c]co1 + [H] (hydrogen atom) | 5.184 |
| C-H | C[Si](C)(C)OC=Cc1cc[c]o1 + [H] (hydrogen atom) | 5.190 |
| C-H | C[Si](C)(C)OC=Cc1[c]cco1 + [H] (hydrogen atom) | 5.217 |
| C-C | [CH]=CO[Si](C)(C)C + [c]1ccco1 | 5.560 |